# Computed deprotonation enthalpies (gas phase, 298.15 K, ±0.5 kcal/mol)

## O=C(O)c1cscc1F

| ion formed | atom | deprotonation enthalpy (kcal/mol) |
| --- | --- | --- |
| O=C([O-])c1cscc1F | O | 337.4 |

## O=C(O)c1cscc1O

| ion formed | atom | deprotonation enthalpy (kcal/mol) |
| --- | --- | --- |
| O=C([O-])c1cscc1O | O | 327.2 |
| O=C(O)c1cscc1[O-] | O | 328.2 |

## O=C(O)c1cscc1S

| ion formed | atom | deprotonation enthalpy (kcal/mol) |
| --- | --- | --- |
| O=C(O)c1cscc1[S-] | S | 321.1 |

## O=Cc1cscc1CO

| ion formed | atom | deprotonation enthalpy (kcal/mol) |
| --- | --- | --- |
| O=Cc1cscc1C[O-] | O | 365.3 |

## O=Cc1cscc1O

| ion formed | atom | deprotonation enthalpy (kcal/mol) |
| --- | --- | --- |
| O=Cc1cscc1[O-] | O | 343.8 |